**Computed geometry and vibrations (gas phase, Å, at the energy minimum)**

CN[C@@](C)(O[C@H]1CCC[C@H]1[N+](=O)[O-])C(N)=O, C9H17N3O4:

Frequencies (harmonic, cm-1): 42, 51, 67, 77, 92, 99, 136, 152, 204, 210, 239, 253, 277, 283, 294, 314, 322, 376, 398, 422, 427, 516, 562, 613, 621, 629, 642, 706, 755, 767, 767, 777, 798, 875, 897, 909, 913, 963, 972, 997, 1038, 1084, 1088, 1111, 1114, 1126, 1143, 1158, 1178, 1189, 1230, 1234, 1254, 1279, 1286, 1304, 1316, 1345, 1352, 1358, 1384, 1399, 1409, 1426, 1466, 1483, 1488, 1495, 1496, 1513, 1517, 1524, 1546, 1606, 1608, 1765, 3011, 3042, 3055, 3068, 3070, 3081, 3098, 3116, 3126, 3140, 3141, 3141, 3149, 3167, 3533, 3604, 3746
Zero-point energy: 7.564 eV
Entropy at 298.15 K (vibrations below 60 cm^-1 counted as 60): 539.6 J/(mol K)
Rotational constants (GHz): 0.815, 0.424, 0.343

33
CN[C@@](C)(O[C@H]1CCC[C@H]1[N+](=O)[O-])C(N)=O C9H17N3O4
C 2.1558 -1.3893 -0.2933
H -1.8726 0.1822 -0.9905
H -2.6396 0.1001 3.0819
H 3.0954 1.1407 -0.1317
H 2.0443 1.8870 -1.3360
H -0.4449 -1.2825 0.2390
O -1.4414 2.4998 -0.7341
C 0.3689 0.5593 -2.8879
O 0.6796 0.4476 0.3142
H 2.1620 -0.6586 1.6157
H -0.3262 0.1484 -3.6172
C -0.7167 -0.3072 2.1539
O -1.9359 2.2839 1.3630
N 0.6312 -0.4632 -1.8835
H -0.1056 1.4208 -2.4237
C -2.2254 -0.5561 2.3222
H 1.0229 -1.3021 -2.2921
O 2.4506 -2.2788 -1.0707
H 2.9738 -2.1872 1.3879
H -2.4258 -1.5814 2.6267
H 3.1849 0.6130 -1.8224
C -0.4885 -0.2690 0.6469
H -3.7401 0.3730 1.0065
N -1.7214 1.8302 0.2477
C -2.8675 -0.2720 0.9417
C 2.5170 0.9557 -1.0342
H 1.2631 0.8954 -3.4202
C 1.4507 -0.0981 -0.7660
H -0.4354 0.6576 2.5720
C -1.7775 0.3425 0.0767
H -0.1066 -1.0776 2.6223
H -3.1784 -1.1998 0.4624
N 2.4494 -1.4143 1.0228

CCNCCl, C3H8ClN:

Frequencies (harmonic, cm-1): 75, 139, 246, 298, 324, 499, 611, 729, 819, 872, 984, 1068, 1143, 1154, 1221, 1275, 1313, 1328, 1395, 1426, 1495, 1500, 1507, 1526, 1530, 3013, 3042, 3069, 3113, 3117, 3135, 3190, 3547
Zero-point energy: 3.081 eV
Entropy at 298.15 K (vibrations below 60 cm^-1 counted as 60): 334.1 J/(mol K)
Rotational constants (GHz): 10.291, 1.745, 1.595

13
CCNCCl C3H8ClN
H -0.5251 0.8487 1.1028
H -1.8543 -0.7448 -1.1472
H 1.8609 0.4524 1.2870
H 2.5917 -0.8247 0.2693
Cl 2.4441 1.2444 -0.8595
H -2.6749 0.4208 -0.1164
C -0.5319 0.4077 0.1048
H 0.5506 -1.0664 -0.8239
N 0.5626 -0.5516 0.0458
C -1.8512 -0.2893 -0.1563
H -0.3846 1.2230 -0.6106
H -2.0272 -1.0721 0.5789
C 1.8395 -0.0480 0.3252

C#CCCOC(=N)CC(C)C, C9H15NO:

Frequencies (harmonic, cm-1): 29, 43, 60, 89, 106, 124, 194, 229, 232, 259, 311, 337, 344, 384, 414, 436, 516, 612, 646, 657, 712, 792, 841, 867, 885, 924, 937, 968, 983, 992, 1049, 1090, 1096, 1131, 1137, 1157, 1203, 1239, 1255, 1307, 1309, 1311, 1372, 1380, 1390, 1409, 1425, 1443, 1477, 1489, 1493, 1501, 1512, 1515, 1523, 1706, 2180, 3026, 3028, 3039, 3051, 3056, 3072, 3091, 3097, 3098, 3106, 3113, 3116, 3127, 3465, 3526
Zero-point energy: 6.139 eV
Entropy at 298.15 K (vibrations below 60 cm^-1 counted as 60): 475.7 J/(mol K)
Rotational constants (GHz): 2.372, 0.429, 0.403

26
C#CCCOC(=N)CC(C)C C9H15NO
C 3.3572 1.1538 0.0454
O -0.8271 0.2515 0.4029
H 3.6787 1.6562 -0.8689
C -2.0872 -0.4169 0.3272
H 4.1361 0.4462 0.3278
H 3.2794 1.9040 0.8322
H 2.9286 -1.3522 -0.9893
C 0.9470 1.4618 -0.5376
C -3.6028 -1.7238 1.7503
H 0.8693 2.2040 0.2593
H 1.7308 -0.0412 0.7572
H 1.2272 1.9832 -1.4547
H 2.4428 -0.1732 -2.2072
H -2.0421 -1.2027 -0.4253
C -2.3445 -0.9836 1.7115
C 2.1604 -0.6265 -1.2545
H -5.5584 -2.8687 1.7606
C -4.6430 -2.3317 1.7502
N -1.1128 0.7939 -1.7879
H 1.2243 -1.1637 -1.4048
C 2.0304 0.4405 -0.1756
H -2.3707 -0.1705 2.4370
H -1.5213 -1.6415 1.9908
C -0.4033 0.8364 -0.7358
H -2.8626 0.2869 0.0301
H -0.6364 1.2776 -2.5411

CC(=O)[C@@H]1c2n[nH]nc2[C@@H]1C(=O)B(O)O, C7H8BN3O4:

Frequencies (harmonic, cm-1): 26, 60, 68, 82, 98, 117, 121, 142, 178, 265, 280, 312, 358, 401, 424, 470, 491, 546, 571, 580, 638, 643, 673, 681, 725, 759, 767, 851, 900, 934, 990, 993, 1023, 1045, 1048, 1085, 1121, 1128, 1132, 1138, 1197, 1208, 1284, 1330, 1401, 1410, 1423, 1472, 1475, 1480, 1484, 1501, 1546, 1721, 1768, 3045, 3071, 3080, 3116, 3169, 3681, 3806, 3854
Zero-point energy: 4.487 eV
Entropy at 298.15 K (vibrations below 60 cm^-1 counted as 60): 500.7 J/(mol K)
Rotational constants (GHz): 1.025, 0.474, 0.374

23
CC(=O)[C@@H]1c2n[nH]nc2[C@@H]1C(=O)B(O)O C7H8BN3O4
C 1.2122 0.6653 0.5445
H 0.5688 1.3263 -1.3794
O 1.4300 -3.5737 0.0656
C -0.3402 -1.7791 -0.2346
N -1.9411 2.3520 0.5065
O 1.7083 -2.0502 -1.7307
N -3.1326 1.7307 0.4597
H -3.9568 2.1758 0.8212
H 2.4956 1.7433 1.8619
O 1.6335 -0.4196 0.8819
N -3.1913 0.4867 -0.0434
C 0.1418 0.8168 -0.5139
H 0.7976 -3.7530 0.7692
H 2.0654 2.6159 0.3664
C 1.7036 1.9495 1.1498
B 1.0298 -2.4963 -0.6423
C -1.1743 1.4049 -0.0229
H -0.7382 -0.6269 -1.9811
H 2.5094 -2.5546 -1.8893
O -1.0571 -2.2883 0.6107
C -0.7281 -0.4769 -0.9005
C -1.9109 0.2946 -0.3445
H 0.8748 2.4566 1.6451